## Bond dissociation enthalpy by substituent, computed (isolated molecules, 298.15 K, from a machine-learned potential, ±0.019 eV)

| substituent | molecule | product | bond dissociation enthalpy (eV) |
| --- | --- | --- | --- |
| H | O=CCCC(=O)Cl | O=C[CH]CC(=O)Cl + [H] | 4.021 |
| isopropenyl | C=C(C)C(=O)CCC(=O)Cl | C=C(C)C(=O)[CH]CC(=O)Cl + [H] | 4.083 |
| aminomethyl | NCC(=O)CCC(=O)Cl | NCC(=O)[CH]CC(=O)Cl + [H] | 4.095 |
| formyl | O=CC(=O)CCC(=O)Cl | O=CC(=O)[CH]CC(=O)Cl + [H] | 4.022 |
| oxiranyl | O=C(Cl)CCC(=O)C1CO1 | O=C(Cl)C[CH]C(=O)C1CO1 + [H] | 4.085 |
| hydroxy | O=C(O)CCC(=O)Cl | O=C(O)[CH]CC(=O)Cl + [H] | 4.169 |
| methyl | CC(=O)CCC(=O)Cl | CC(=O)[CH]CC(=O)Cl + [H] | 4.086 |